## Conformers, calculated (gas phase, atoms numbered as in the SMILES, hydrogens last, machine-learned potential, ±0.1 kcal/mol)

### CS(=O)(=O)[C@H]1CCCCC[C@H](CNc2cncnn2)C1

conformer: shape | ΔE (kcal/mol)
- 1: C1-S2-C5-C6 -64°; C10-C11-C12-N13 -61°; C11-C12-N13-C14 104°; C12-N13-C14-C15 175°; hydrogen bond N13-H···O4 1.94 Å | 0.00
- 2: C1-S2-C5-C6 172°; C10-C11-C12-N13 176°; C11-C12-N13-C14 167°; C12-N13-C14-C15 -3°; hydrogen bond N13-H···O4 2.05 Å | 0.07
- 3: C1-S2-C5-C6 -47°; C10-C11-C12-N13 172°; C11-C12-N13-C14 -173°; C12-N13-C14-C15 -169°; hydrogen bond N13-H···O3 2.05 Å | 0.42
- 4: C1-S2-C5-C6 -67°; C10-C11-C12-N13 -179°; C11-C12-N13-C14 -56°; C12-N13-C14-C15 -31°; hydrogen bond N13-H···O4 2.12 Å | 0.66
- 5: C1-S2-C5-C6 65°; C10-C11-C12-N13 63°; C11-C12-N13-C14 -105°; C12-N13-C14-C15 -175° | 2.52

### CS(=O)(=O)[C@H]1CCCCC[C@@H](CNc2cncnn2)C1

- 1: C1-S2-C5-C6 168°; C10-C11-C12-N13 -176°; C11-C12-N13-C14 68°; C12-N13-C14-C15 -170° | 0.00
- 2: C1-S2-C5-C6 -66°; C10-C11-C12-N13 -176°; C11-C12-N13-C14 -93°; C12-N13-C14-C15 175° | 0.55
- 3: C1-S2-C5-C6 -62°; C10-C11-C12-N13 -54°; C11-C12-N13-C14 -62°; C12-N13-C14-C15 -26° | 0.92
- 4: C1-S2-C5-C6 174°; C10-C11-C12-N13 -165°; C11-C12-N13-C14 -81°; C12-N13-C14-C15 -45° | 1.96
- 5: C1-S2-C5-C6 -62°; C10-C11-C12-N13 68°; C11-C12-N13-C14 -170°; C12-N13-C14-C15 -168° | 2.06

### CSC(=O)CC(=O)CCO

- 1: C1-S2-C3-O4 -1°; S2-C3-C5-C6 -106°; C3-C5-C6-O7 102°; C5-C6-C8-C9 178°; C6-C8-C9-O10 -63°; hydrogen bond O10-H···O7 2.21 Å | 0.00
- 2: C1-S2-C3-O4 0°; S2-C3-C5-C6 167°; C3-C5-C6-O7 -101°; C5-C6-C8-C9 -175°; C6-C8-C9-O10 -64°; hydrogen bond O10-H···O7 2.18 Å | 0.21
- 3: C1-S2-C3-O4 0°; S2-C3-C5-C6 110°; C3-C5-C6-O7 -67°; C5-C6-C8-C9 -73°; C6-C8-C9-O10 70°; hydrogen bond O10-H···O4 1.90 Å | 0.34
- 4: C1-S2-C3-O4 1°; S2-C3-C5-C6 -177°; C3-C5-C6-O7 -109°; C5-C6-C8-C9 172°; C6-C8-C9-O10 65°; hydrogen bond O10-H···O7 2.17 Å | 0.95
- 5: C1-S2-C3-O4 3°; S2-C3-C5-C6 96°; C3-C5-C6-O7 -7°; C5-C6-C8-C9 173°; C6-C8-C9-O10 65°; hydrogen bond O10-H···O7 2.17 Å | 1.00

### C[Si](C)(C)c1ccccc1/N=N/C1CC1

- 1: C1-Si2-C5-C6 0°; C9-C10-N11-N12 -5°; N11-N12-C13-C14 146° | 0.00
- 2: C1-Si2-C5-C6 -115°; C9-C10-N11-N12 14°; N11-N12-C13-C14 49° | 1.31

### C=C/C=C(/OC(C)=O)C(=O)C(N)=O

- 1: C1-C2-C3-C4 -179°; C3-C4-O5-C6 -142°; C4-O5-C6-C7 -172°; C3-C4-C9-O10 30°; C4-C9-C11-N12 -172° | 0.00
- 2: C1-C2-C3-C4 -177°; C3-C4-O5-C6 136°; C4-O5-C6-C7 177°; C3-C4-C9-O10 135°; C4-C9-C11-N12 176° | 2.92
- 3: C1-C2-C3-C4 -178°; C3-C4-O5-C6 -126°; C4-O5-C6-C7 -172°; C3-C4-C9-O10 -145°; C4-C9-C11-N12 69°; hydrogen bond N12-H···O8 2.20 Å | 3.30

### C=C/C=C(\OC(C)=O)C(=O)C(N)=O

- 1: C1-C2-C3-C4 180°; C3-C4-O5-C6 116°; C4-O5-C6-C7 169°; C3-C4-C9-O10 175°; C4-C9-C11-N12 -176° | 0.00
- 2: C1-C2-C3-C4 179°; C3-C4-O5-C6 138°; C4-O5-C6-C7 171°; C3-C4-C9-O10 -22°; C4-C9-C11-N12 170° | 0.48